# Bond dissociation enthalpy by substituent (calculated, isolated molecules, 298.15 K, ±0.5 kcal/mol)

substituent,molecule,product,bond dissociation enthalpy (kcal/mol)
ethynyl,C#Cc1cccnc1C(=O)OO,C#Cc1cc[c]nc1C(=O)OO + [H],108.4
H,O=C(OO)c1ccccn1,O=C(OO)c1ccc[c]n1 + [H],108.1
acetyl,CC(=O)c1cccnc1C(=O)OO,CC(=O)c1cc[c]nc1C(=O)OO + [H],108.3
nitro,O=C(OO)c1ncccc1[N+](=O)[O-],O=C(OO)c1n[c]ccc1[N+](=O)[O-] + [H],109.2
methylthio,CSc1cccnc1C(=O)OO,CSc1cc[c]nc1C(=O)OO + [H],108.6
carboxy,O=C(O)c1cccnc1C(=O)OO,O=C(O)c1cc[c]nc1C(=O)OO + [H],108.6
dimethylamino,CN(C)c1cccnc1C(=O)OO,CN(C)c1cc[c]nc1C(=O)OO + [H],108.7
methoxycarbonyl,COC(=O)c1cccnc1C(=O)OO,COC(=O)c1cc[c]nc1C(=O)OO + [H],108.5

substituent,molecule,product,bond dissociation enthalpy (kcal/mol)
H,CC(C)C(C)(C)C,C[C](C)C(C)C + [CH3],85.8
methyl,CCC(C)(C)C(C)C,[CH2]C + C[C](C)C(C)C,83.7
cyclopropyl,CC(C)C(C)(C)CC1CC1,C[C](C)C(C)C + [CH2]C1CC1,81.7
trifluoromethyl,CC(C)C(C)(C)CC(F)(F)F,C[C](C)C(C)C + [CH2]C(F)(F)F,86.4
methylthio,CSCC(C)(C)C(C)C,[CH2]SC + C[C](C)C(C)C,77.6
tert-butyl,CC(C)C(C)(C)CC(C)(C)C,C[C](C)C(C)C + [CH2]C(C)(C)C,78.5
carboxy,CC(C)C(C)(C)CC(=O)O,C[C](C)C(C)C + [CH2]C(=O)O,81.1
mercapto,CC(C)C(C)(C)CS,C[C](C)C(C)C + [CH2]S,79.7
carbamoyl,CC(C)C(C)(C)CC(N)=O,C[C](C)C(C)C + [CH2]C(N)=O,81.4
acetoxy,CC(=O)OCC(C)(C)C(C)C,[CH2]OC(C)=O + C[C](C)C(C)C,86.0
hydroxy,CC(C)C(C)(C)CO,C[C](C)C(C)C + [CH2]O,82.6
acetamido,CC(=O)NCC(C)(C)C(C)C,[CH2]NC(C)=O + C[C](C)C(C)C,80.2
fluoro,CC(C)C(C)(C)CF,C[C](C)C(C)C + [CH2]F,87.7
aminomethyl,CC(C)C(C)(C)CCN,C[C](C)C(C)C + [CH2]CN,84.0
bromo,CC(C)C(C)(C)CBr,C[C](C)C(C)C + [CH2]Br,86.6
methoxycarbonyl,COC(=O)CC(C)(C)C(C)C,[CH2]C(=O)OC + C[C](C)C(C)C,81.4
isopropyl,CC(C)CC(C)(C)C(C)C,[CH2]C(C)C + C[C](C)C(C)C,81.8
benzyl,CC(C)C(C)(C)CCc1ccccc1,C[C](C)C(C)C + [CH2]Cc1ccccc1,85.1
dimethylamino,CC(C)C(C)(C)CN(C)C,C[C](C)C(C)C + [CH2]N(C)C,75.0
hydroxymethyl,CC(C)C(C)(C)CCO,C[C](C)C(C)C + [CH2]CO,83.9

substituent,molecule,product,bond dissociation enthalpy (kcal/mol)
acetamido,C=CC(O)OC(=O)CNC(C)=O,C=C[CH]O + CC(=O)NCC([O])=O,79.3
formyl,C=CC(O)OC(=O)CC=O,C=C[CH]O + [O]C(=O)CC=O,78.9
H,C=CC(O)OC(C)=O,C=C[CH]O + CC([O])=O,77.1
cyanomethyl,C=CC(O)OC(=O)CCC#N,C=C[CH]O + N#CCCC([O])=O,79.2
4-nitrophenyl,C=CC(O)OC(=O)Cc1ccc([N+](=O)[O-])cc1,C=C[CH]O + [O]C(=O)Cc1ccc([N+](=O)[O-])cc1,78.2
aminomethyl,C=CC(O)OC(=O)CCN,C=C[CH]O + NCCC([O])=O,77.9